## Tautomeric equilibria, computed (isolated molecules, 298.15 K, ±0.2 to 0.7 kcal/mol)

tautomer A	tautomer B	ΔH (A to B) (kcal/mol)	ΔG (A to B) (kcal/mol)
O=C1CCO1	OC1=CCO1	32.3	32.0
O=C(Cc1ccco1)N=CCc1ccccc1	OC(=Cc1ccco1)N=CCc1ccccc1	7.1	7.6
O=C(O)CC1CCC(C(F)F)C1=O	OC(O)=CC1=C(O)C(C(F)F)CC1	28.1	28.2
O=C(O)CC1CCC(C(F)F)C1=O	O=C(O)CC1=C(O)C(C(F)F)CC1	8.4	8.4
O=C(O)CC1CCC(C(F)F)C1=O	OC(O)=CC1CCC(C(F)F)=C1O	34.9	34.9
O=C(O)CC1CCC(C(F)F)C1=O	O=C(O)CC1CCC(C(F)F)=C1O	8.8	8.7